# Computed acidities (gas phase, 298.15 K, ±2 kJ/mol)

## C#CC1CC(C)CS1

{"ion_formed": "[C-]#CC1CC(C)CS1", "atom": "C", "deprotonation_enthalpy_kj_per_mol": 1569}

## CC(=O)NCC(=O)NCCl

{"ion_formed": "CC(=O)NCC(=O)[N-]CCl", "atom": "N", "deprotonation_enthalpy_kj_per_mol": 1429}
{"ion_formed": "CC(=O)[N-]CC(=O)NCCl", "atom": "N", "deprotonation_enthalpy_kj_per_mol": 1431}
{"ion_formed": "CC(=O)N[CH-]C(=O)NCCl", "atom": "C", "deprotonation_enthalpy_kj_per_mol": 1493}
{"ion_formed": "[CH2-]C(=O)NCC(=O)NCCl", "atom": "C", "deprotonation_enthalpy_kj_per_mol": 1504}

## NNc1cnccc1O

{"ion_formed": "NNc1cnccc1[O-]", "atom": "O", "deprotonation_enthalpy_kj_per_mol": 1411}
{"ion_formed": "N[N-]c1cnccc1O", "atom": "N", "deprotonation_enthalpy_kj_per_mol": 1472}

## COC(=O)C1CCN(C#N)C1

{"ion_formed": "COC(=O)[C-]1CCN(C#N)C1", "atom": "C", "deprotonation_enthalpy_kj_per_mol": 1492}

## COC(=O)c1cc(SC)n[nH]1

{"ion_formed": "COC(=O)c1cc(SC)n[n-]1", "atom": "N", "deprotonation_enthalpy_kj_per_mol": 1424}